## Reaction enthalpies from bond strengths (calculated, isolated molecules, 298.15 K, bond dissociation enthalpies in kJ/mol, ±2 kJ/mol)

CCc1cscc1C=O + water (O) -> CCc1cscc1C(=O)O + hydrogen ([H][H]): ΔH -16.8 kJ/mol
  broken: C-H in CCc1cscc1C=O 377.5, O-H in water (O) 496.4
  formed: C-O in CCc1cscc1C(=O)O 455.3, H-H in hydrogen ([H][H]) 435.4